Calculated deprotonation enthalpies of C=Cc1csc(N)n1 (isolated molecules, 298.15 K, from a machine-learned potential, ±0.5 kcal/mol)

ion formed: atom; deprotonation enthalpy (kcal/mol)
- C=Cc1csc([NH-])n1: N; 351.2